## Electron affinities of radicals, computed (gas phase, 298.15 K, machine-learned potential, ±0.6 kcal/mol)

{"radical": "[CH2]C(=O)c1cccc(OC(C)=O)n1", "anion": "[CH2-]C(=O)c1cccc(OC(C)=O)n1", "electron_affinity_kcal_per_mol": 52.7}
{"radical": "[CH2]C(=O)Oc1cccc(C(C)C)n1", "anion": "[CH2-]C(=O)Oc1cccc(C(C)C)n1", "electron_affinity_kcal_per_mol": 52.8}
{"radical": "[CH2]C(=O)Oc1cccc(Cc2ccccc2)n1", "anion": "[CH2-]C(=O)Oc1cccc(Cc2ccccc2)n1", "electron_affinity_kcal_per_mol": 53.4}
{"radical": "[CH2]C(=O)Oc1cccc(O)n1", "anion": "[CH2-]C(=O)Oc1cccc(O)n1", "electron_affinity_kcal_per_mol": 54.8}
{"radical": "[CH2]C(=O)Oc1cccc(F)n1", "anion": "[CH2-]C(=O)Oc1cccc(F)n1", "electron_affinity_kcal_per_mol": 57.5}
{"radical": "[CH2]C(=O)Oc1cccc(C(C)=O)n1", "anion": "[CH2-]C(=O)Oc1cccc(C(C)=O)n1", "electron_affinity_kcal_per_mol": 58.1}
{"radical": "[CH2]C(=O)Oc1cccc(C=O)n1", "anion": "[CH2-]C(=O)Oc1cccc(C=O)n1", "electron_affinity_kcal_per_mol": 59.1}
{"radical": "CC(=O)Oc1cccc([O])n1", "anion": "CC(=O)Oc1cccc([O-])n1", "electron_affinity_kcal_per_mol": 71.1}